Calculated bond lengths and angles (isolated molecules, atoms numbered as in the SMILES, hydrogens last)

CCNCC:

| bond | length (Å) |
| --- | --- |
| C1-C2 | 1.516 |
| C2-N3 | 1.454 |
| N3-C4 | 1.455 |
| C4-C5 | 1.516 |

| angle | value (degrees) |
| --- | --- |
| C1-C2-N3 | 110.7 |
| C2-N3-C4 | 112.8 |
| N3-C4-C5 | 110.7 |

C1COCCSC1:

| bond | length (Å) |
| --- | --- |
| C1-C2 | 1.521 |
| C2-O3 | 1.421 |
| O3-C4 | 1.413 |
| C4-C5 | 1.518 |
| C5-S6 | 1.807 |
| S6-C7 | 1.810 |
| C7-C1 | 1.526 |

| angle | value (degrees) |
| --- | --- |
| C2-C1-C7 | 113.9 |
| C1-C2-O3 | 112.9 |
| C2-O3-C4 | 114.2 |
| O3-C4-C5 | 113.7 |
| C4-C5-S6 | 115.0 |
| C5-S6-C7 | 98.6 |
| S6-C7-C1 | 115.4 |

C#C[C@H]1CCO[C@](C#N)(P(C)C)C1:

| bond | length (Å) |
| --- | --- |
| C1#C2 | 1.205 |
| C2-C3 | 1.464 |
| C3-C4 | 1.535 |
| C4-C5 | 1.514 |
| C5-O6 | 1.429 |
| O6-C7 | 1.417 |
| C7-C8 | 1.475 |
| C8#N9 | 1.158 |
| C7-P10 | 1.886 |
| P10-C11 | 1.831 |
| P10-C12 | 1.836 |
| C7-C13 | 1.532 |
| C13-C3 | 1.537 |

| angle | value (degrees) |
| --- | --- |
| C1-C2-C3 | 179.3 |
| C2-C3-C4 | 111.2 |
| C2-C3-C13 | 112.3 |
| C4-C3-C13 | 109.2 |
| C3-C4-C5 | 110.2 |
| C4-C5-O6 | 110.7 |
| C5-O6-C7 | 113.3 |
| O6-C7-C8 | 109.9 |
| O6-C7-P10 | 103.6 |
| O6-C7-C13 | 111.7 |
| C8-C7-P10 | 109.9 |
| C8-C7-C13 | 112.3 |
| P10-C7-C13 | 109.1 |
| C7-C8-N9 | 174.8 |

FC(F)(F)/N=C\C=C/C1CC1:

| bond | length (Å) |
| --- | --- |
| F1-C2 | 1.343 |
| C2-F3 | 1.327 |
| C2-F4 | 1.343 |
| C2-N5 | 1.415 |
| N5=C6 | 1.283 |
| C6-C7 | 1.453 |
| C7=C8 | 1.346 |
| C8-C9 | 1.465 |
| C9-C10 | 1.514 |
| C10-C11 | 1.491 |
| C11-C9 | 1.514 |

| angle | value (degrees) |
| --- | --- |
| F1-C2-F3 | 107.0 |
| F1-C2-F4 | 107.2 |
| F1-C2-N5 | 112.9 |
| F3-C2-F4 | 107.0 |
| F3-C2-N5 | 109.6 |
| F4-C2-N5 | 112.8 |
| C2-N5-C6 | 118.7 |
| N5-C6-C7 | 129.4 |
| C6-C7-C8 | 122.9 |
| C7-C8-C9 | 128.5 |
| C8-C9-C10 | 117.4 |
| C8-C9-C11 | 117.5 |
| C10-C9-C11 | 59.0 |
| C9-C10-C11 | 60.5 |

C[C@H](Cl)[S@@](C)=O:

| bond | length (Å) |
| --- | --- |
| C1-C2 | 1.509 |
| C2-Cl3 | 1.780 |
| C2-S4 | 1.828 |
| S4-C5 | 1.794 |
| S4=O6 | 1.482 |

| angle | value (degrees) |
| --- | --- |
| C1-C2-Cl3 | 111.5 |
| C1-C2-S4 | 108.9 |
| Cl3-C2-S4 | 108.5 |
| C2-S4-C5 | 97.0 |
| C2-S4-O6 | 104.7 |
| C5-S4-O6 | 106.3 |

Nc1ccc(C[C@H](CC(=O)O)C(=O)O)cc1:

| bond | length (Å) |
| --- | --- |
| N1-C2 | 1.397 |
| C2:C3 | 1.395 |
| C3:C4 | 1.390 |
| C4:C5 | 1.393 |
| C5-C6 | 1.504 |
| C6-C7 | 1.542 |
| C7-C8 | 1.515 |
| C8-C9 | 1.502 |
| C9=O10 | 1.204 |
| C9-O11 | 1.347 |
| C7-C12 | 1.508 |
| C12=O13 | 1.204 |
| C12-O14 | 1.347 |
| C5:C15 | 1.395 |
| C15:C16 | 1.387 |
| C16:C2 | 1.397 |

| angle | value (degrees) |
| --- | --- |
| N1-C2-C3 | 120.8 |
| N1-C2-C16 | 120.6 |
| C3-C2-C16 | 118.6 |
| C2-C3-C4 | 120.4 |
| C3-C4-C5 | 121.4 |
| C4-C5-C6 | 121.6 |
| C4-C5-C15 | 117.7 |
| C6-C5-C15 | 120.6 |
| C5-C6-C7 | 112.3 |
| C6-C7-C8 | 111.7 |
| C6-C7-C12 | 108.7 |
| C8-C7-C12 | 110.2 |
| C7-C8-C9 | 112.0 |
| C8-C9-O10 | 125.6 |